## Conformers (computed, gas phase, atoms numbered as in the SMILES, hydrogens last, from a machine-learned potential, ±0.004 eV)

### NCN(c1noc(Br)n1)c1c(F)cc(F)cc1OC(=O)O

{"conformer": "1", "shape": "H22-N1-C2-N3 -64°; N1-C2-N3-C4 71°; C2-N3-C4-N5 -7°; C2-N3-C10-C11 -63°; C16-C17-O18-C19 101°; hydrogen bond N1-H···O20 2.26 Å", "relative_energy_ev": 0.000}
{"conformer": "2", "shape": "H22-N1-C2-N3 -56°; N1-C2-N3-C4 -69°; C2-N3-C4-N5 0°; C2-N3-C10-C11 -58°; C16-C17-O18-C19 -57°", "relative_energy_ev": 0.017}
{"conformer": "3", "shape": "H22-N1-C2-N3 -63°; N1-C2-N3-C4 76°; C2-N3-C4-N5 165°; C2-N3-C10-C11 -59°; C16-C17-O18-C19 113°", "relative_energy_ev": 0.020}
{"conformer": "4", "shape": "H22-N1-C2-N3 -73°; N1-C2-N3-C4 -170°; C2-N3-C4-N5 -161°; C2-N3-C10-C11 54°; C16-C17-O18-C19 -114°; hydrogen bond N1-H···O20 2.21 Å", "relative_energy_ev": 0.075}
{"conformer": "5", "shape": "H22-N1-C2-N3 -63°; N1-C2-N3-C4 73°; C2-N3-C4-N5 172°; C2-N3-C10-C11 -104°; C16-C17-O18-C19 -110°", "relative_energy_ev": 0.082}

### Cc1ccc([C@H]2CCC=C2C(F)F)cc1

{"conformer": "1", "shape": "C4-C5-C6-C7 -61°; C9-C10-C11-F12 2°", "relative_energy_ev": 0.000}
{"conformer": "2", "shape": "C4-C5-C6-C7 -54°; C9-C10-C11-F12 -6°", "relative_energy_ev": 0.009}
{"conformer": "3", "shape": "C4-C5-C6-C7 -73°; C9-C10-C11-F12 -122°", "relative_energy_ev": 0.039}
{"conformer": "4", "shape": "C4-C5-C6-C7 117°; C9-C10-C11-F12 -125°", "relative_energy_ev": 0.053}

### CC(=O)[C@H]1[C@H](CC(=O)[C@H]2CC[C@H](F)CN2)CCC[C@H]1Cl

{"conformer": "1", "shape": "C1-C2-C4-C5 -37°; C4-C5-C6-C7 173°; C5-C6-C7-O8 -62°; C6-C7-C9-C10 75°; hydrogen bond N15-H···O8 2.14 Å", "relative_energy_ev": 0.000}
{"conformer": "2", "shape": "C1-C2-C4-C5 -60°; C4-C5-C6-C7 -52°; C5-C6-C7-O8 -24°; C6-C7-C9-C10 175°; hydrogen bond N15-H···O3 2.15 Å", "relative_energy_ev": 0.037}
{"conformer": "3", "shape": "C1-C2-C4-C5 -74°; C4-C5-C6-C7 163°; C5-C6-C7-O8 -12°; C6-C7-C9-C10 43°", "relative_energy_ev": 0.062}
{"conformer": "4", "shape": "C1-C2-C4-C5 157°; C4-C5-C6-C7 -58°; C5-C6-C7-O8 69°; C6-C7-C9-C10 -117°", "relative_energy_ev": 0.087}
{"conformer": "5", "shape": "C1-C2-C4-C5 155°; C4-C5-C6-C7 -57°; C5-C6-C7-O8 81°; C6-C7-C9-C10 132°", "relative_energy_ev": 0.105}

### CC(=O)[C@H]1[C@H](CC(=O)[C@H]2CC[C@H](F)CN2)CCC[C@@H]1Cl

{"conformer": "1", "shape": "C1-C2-C4-C5 -80°; C4-C5-C6-C7 164°; C5-C6-C7-O8 -13°; C6-C7-C9-C10 139°; C2 on C4 equatorial; C6 on C5 equatorial; Cl20 on C19 equatorial; C7 on C9 equatorial; F13 on C12 equatorial", "relative_energy_ev": 0.000}
{"conformer": "2", "shape": "C1-C2-C4-C5 -81°; C4-C5-C6-C7 170°; C5-C6-C7-O8 102°; C6-C7-C9-C10 -25°; C2 on C4 equatorial; C6 on C5 equatorial; Cl20 on C19 equatorial; C7 on C9 equatorial; F13 on C12 equatorial", "relative_energy_ev": 0.058}
{"conformer": "3", "shape": "C1-C2-C4-C5 -79°; C4-C5-C6-C7 167°; C5-C6-C7-O8 -20°; C6-C7-C9-C10 53°", "relative_energy_ev": 0.148}
{"conformer": "4", "shape": "C1-C2-C4-C5 119°; C4-C5-C6-C7 178°; C5-C6-C7-O8 122°; C6-C7-C9-C10 -171°", "relative_energy_ev": 0.160}
{"conformer": "5", "shape": "C1-C2-C4-C5 -75°; C4-C5-C6-C7 -72°; C5-C6-C7-O8 -84°; C6-C7-C9-C10 79°; hydrogen bond N15-H···O8 2.16 Å", "relative_energy_ev": 0.187}

### CC(=O)[C@H]1[C@H](CC(=O)[C@H]2CC[C@@H](F)CN2)CCC[C@@H]1Cl

{"conformer": "1", "shape": "C1-C2-C4-C5 -83°; C4-C5-C6-C7 80°; C5-C6-C7-O8 31°; C6-C7-C9-C10 -85°; C2 on C4 equatorial; C6 on C5 equatorial; Cl20 on C19 equatorial; C7 on C9 equatorial; F13 on C12 axial; hydrogen bond N15-H···O3 2.17 Å", "relative_energy_ev": 0.000}
{"conformer": "2", "shape": "C1-C2-C4-C5 123°; C4-C5-C6-C7 -58°; C5-C6-C7-O8 -6°; C6-C7-C9-C10 41°; C2 on C4 equatorial; C6 on C5 equatorial; Cl20 on C19 equatorial; C7 on C9 equatorial; F13 on C12 axial", "relative_energy_ev": 0.126}
{"conformer": "3", "shape": "C1-C2-C4-C5 123°; C4-C5-C6-C7 169°; C5-C6-C7-O8 -15°; C6-C7-C9-C10 40°; C2 on C4 equatorial; C6 on C5 equatorial; Cl20 on C19 equatorial; C7 on C9 equatorial; F13 on C12 axial", "relative_energy_ev": 0.136}
{"conformer": "4", "shape": "C1-C2-C4-C5 125°; C4-C5-C6-C7 153°; C5-C6-C7-O8 23°; C6-C7-C9-C10 -71°; C2 on C4 equatorial; C6 on C5 equatorial; Cl20 on C19 equatorial; C7 on C9 equatorial; F13 on C12 axial", "relative_energy_ev": 0.159}
{"conformer": "5", "shape": "C1-C2-C4-C5 -83°; C4-C5-C6-C7 79°; C5-C6-C7-O8 32°; C6-C7-C9-C10 -180°", "relative_energy_ev": 0.237}

### CC(=O)[C@H]1[C@H](CC(=O)[C@@H]2CC[C@H](F)CN2)CCC[C@@H]1Cl

{"conformer": "1", "shape": "C1-C2-C4-C5 -77°; C4-C5-C6-C7 166°; C5-C6-C7-O8 -18°; C6-C7-C9-C10 -87°; C2 on C4 equatorial; C6 on C5 equatorial; Cl20 on C19 equatorial; C7 on C9 equatorial; F13 on C12 axial", "relative_energy_ev": 0.000}
{"conformer": "2", "shape": "C1-C2-C4-C5 -83°; C4-C5-C6-C7 -52°; C5-C6-C7-O8 -30°; C6-C7-C9-C10 174°; C2 on C4 equatorial; C6 on C5 equatorial; Cl20 on C19 equatorial; C7 on C9 equatorial; F13 on C12 axial", "relative_energy_ev": 0.011}
{"conformer": "3", "shape": "C1-C2-C4-C5 58°; C4-C5-C6-C7 60°; C5-C6-C7-O8 18°; C6-C7-C9-C10 -46°; C2 on C4 axial; C6 on C5 axial; Cl20 on C19 axial; C7 on C9 axial; F13 on C12 equatorial", "relative_energy_ev": 0.067}
{"conformer": "4", "shape": "C1-C2-C4-C5 -81°; C4-C5-C6-C7 -77°; C5-C6-C7-O8 72°; C6-C7-C9-C10 -85°; C2 on C4 equatorial; C6 on C5 equatorial; Cl20 on C19 equatorial; C7 on C9 equatorial; F13 on C12 axial", "relative_energy_ev": 0.174}
{"conformer": "5", "shape": "C1-C2-C4-C5 -76°; C4-C5-C6-C7 166°; C5-C6-C7-O8 -14°; C6-C7-C9-C10 159°", "relative_energy_ev": 0.268}